Isomers, calculated (gas phase, 298.15 K)

**C9H17N2OP (±0.02 eV)**

| isomer | enthalpy above the lowest of these (eV) |
| --- | --- |
| C#CN(C)C[P@](C)N1CCCOC1 | 2.182 |
| C=C[C@H](N/C=C/P(C)C)NC(C)=O | 0.000 |

**C9H14O2 (±0.02 eV)**

| isomer | enthalpy above the lowest of these (eV) |
| --- | --- |
| CC#C[C@H](CC=O)CCOC | 1.529 |
| CC#CC[C@H](CC=O)COC | 1.517 |
| C=CC[C@H](CC=O)CC(C)=O | 0.000 |

**C15H20O (±0.011 eV)**

| isomer | enthalpy above the lowest of these (eV) |
| --- | --- |
| CC(C)[C@H]1C[C@H](c2ccccc2)CCC1=O | 0.033 |
| CC(C)[C@H]1C[C@@H](c2ccccc2)CCC1=O | 0.000 |

**C4H4S3 (±0.014 eV)**

| isomer | enthalpy above the lowest of these (eV) |
| --- | --- |
| Sc1ccc(S)s1 | 0.091 |
| Sc1cscc1S | 0.000 |